Reaction enthalpies from bond strengths (computed, isolated molecules, 298.15 K, bond dissociation enthalpies in kJ/mol, ±2 kJ/mol):

CCc1cncc(SC)c1 + hydrogen, [H][H] → 3-methylthiopyridine, CSc1cccnc1 + ethane, CC
Broken: C-C in CCc1cncc(SC)c1 430, H-H in hydrogen, [H][H] 435
Formed: C-H in 3-methylthiopyridine, CSc1cccnc1 472, C-H in ethane, CC 423
ΔH = 865 - 895 = -30 kJ/mol

CCc1cncc([N+](=O)[O-])c1 + water, O → CCc1cnc(O)c([N+](=O)[O-])c1 + hydrogen, [H][H]
Broken: C-H in CCc1cncc([N+](=O)[O-])c1 458, O-H in water, O 496
Formed: C-O in CCc1cnc(O)c([N+](=O)[O-])c1 484, H-H in hydrogen, [H][H] 435
ΔH = 954 - 919 = 35 kJ/mol